Enthalpies of isomers of C4H6BrNO3 (calculated, isolated molecules, 298.15 K, machine-learned potential, ±0.8 kJ/mol)

{"isomer": "COC(=O)/C(CBr)=N/O", "delta_h_relative_to_the_lowest_isomer_listed_kj_per_mol": 0}
{"isomer": "COC(=O)/C(CBr)=N\\O", "delta_h_relative_to_the_lowest_isomer_listed_kj_per_mol": 10}